**Deprotonation enthalpies, computed (isolated molecules, 298.15 K, ±0.019 eV)**

**C#CC(CCC#N)=NO**

| ion formed | atom | deprotonation enthalpy (eV) |
| --- | --- | --- |
| C#CC(CCC#N)=N[O-] | O | 14.764 |
| [C-]#CC(CCC#N)=NO | C | 15.486 |
| C#CC(C[CH-]C#N)=NO | C | 15.940 |

**O=C(Br)CCl**

| ion formed | atom | deprotonation enthalpy (eV) |
| --- | --- | --- |
| O=C(Br)[CH-]Cl | C | 14.592 |